**Calculated enthalpies of isomers (isolated molecules, 298.15 K)**

**C8H13NO2 (±0.2 kcal/mol)**

isomer	relative enthalpy (kcal/mol)
NC(=O)/C=C/[C@H](O)C1CCC1	0.1
NC(=O)/C=C\[C@H](O)C1CCC1	0.0

**C7H8N2O (±0.5 kcal/mol)**

isomer	relative enthalpy (kcal/mol)
CC#CC/C(CC#N)=N\O	69.7
CC#C/C(CCC#N)=N\O	67.9
C#CC[C@](N)(C#N)C(C)=O	41.9
O/N=C/Cc1ccncc1	32.8
C[C@](N)(C#N)c1ccco1	14.5
N#C[C@H](N)Cc1ccco1	14.5
N#CC[C@H](N)c1ccco1	12.9
NCC(=O)c1ccncc1	0.0

**C14H27N (±0.2 kcal/mol)**

isomer	relative enthalpy (kcal/mol)
CC[C@H]1C[C@H]2CCC[C@H]2N[C@H](C(C)C)C1	1.9
CC[C@H]1C[C@H]2CCC[C@@H]2N[C@@H](C(C)C)C1	1.6
CC[C@H]1C[C@@H]2CCC[C@H]2N[C@@H](C(C)C)C1	1.4
CC[C@H]1C[C@H]2CCC[C@H]2N[C@@H](C(C)C)C1	0.0